# Computed electron affinities of radicals (gas phase, 298.15 K, ±0.03 eV)

radical: anion; electron affinity (eV)
COC(=O)[C]1CCC(c2ccccc2)C1: COC(=O)[C-]1CCC(c2ccccc2)C1; 1.480